A relaxed molecule: calculated positions (Å); atoms in the order of the SMILES, hydrogens last

**CC(=O)C/C=C\c1cccc(NC(C)=O)c1**

31
CC(=O)C/C=C\c1cccc(NC(C)=O)c1
C -3.910 1.722 -0.619
C -2.416 1.558 -0.696
O -1.883 0.979 -1.621
C -1.602 2.139 0.450
C -1.899 1.463 1.760
C -1.165 0.508 2.351
C 0.067 -0.124 1.857
C 1.054 -0.505 2.774
C 2.229 -1.087 2.327
C 2.458 -1.319 0.973
C 1.468 -0.961 0.058
N 1.575 -1.152 -1.329
C 2.609 -1.703 -2.036
C 2.384 -1.757 -3.529
O 3.628 -2.131 -1.528
C 0.282 -0.377 0.505
H -4.379 1.275 -1.490
H -4.164 2.780 -0.558
H -4.283 1.246 0.288
H -0.549 2.061 0.193
H -1.865 3.196 0.537
H -2.777 1.810 2.290
H -1.485 0.181 3.334
H 0.896 -0.334 3.831
H 2.990 -1.372 3.040
H 3.370 -1.774 0.627
H 0.792 -0.818 -1.864
H 3.254 -1.329 -4.020
H 1.490 -1.232 -3.854
H 2.313 -2.801 -3.828
H -0.481 -0.142 -0.223

C5=C6 Z: C4 and C7 on the same side